Electron affinities of radicals, calculated (gas phase, 298.15 K, from a machine-learned potential, ±1.8 kJ/mol):

radical: anion, electron affinity (kJ/mol)
CCCC=CC[NH]: CCCC=CC[NH-], 82.2